Geometry, calculated (gas phase, Å, at the energy minimum):

**CO[C@H](C)OC#Cc1cc(C(=O)O/C=N/O)c2ccnc(N)c2c1, C16H15N3O5**

Rotational constants (GHz): 0.214, 0.132, 0.085

39
CO[C@H](C)OC#Cc1cc(C(=O)O/C=N/O)c2ccnc(N)c2c1
N -3.1809 -2.6258 -3.0088
C 2.7585 -1.2328 0.4063
N 4.7447 -2.6148 0.4656
O -3.9726 -3.5926 -3.6457
H 4.5833 -4.4801 -0.3956
O -0.9548 3.5726 1.4747
O -1.2611 -2.3555 -1.9104
H -1.3343 5.7206 0.1743
C 2.0541 -2.2327 -0.3118
H -2.8851 6.5849 0.2773
C -2.4182 3.5554 1.2877
H 2.6459 0.6944 1.3846
C 0.1636 1.4357 0.7984
C 0.7016 -1.9465 -0.6812
C -2.4172 5.6110 0.1865
H -4.7213 -3.0741 -3.9459
C -0.3753 2.4659 1.1252
H 4.6724 0.4161 1.2397
O -2.8363 4.8543 1.3153
C 2.7440 -3.4349 -0.6091
H 5.8396 -0.7735 1.4695
C -2.1305 -3.1767 -2.5631
H -0.8978 -0.5431 -0.6237
H -4.1286 2.7319 2.2489
H -2.6455 1.7816 2.4501
H 2.2570 -4.2350 -1.1362
C 2.1236 -0.0344 0.7822
C -3.0547 2.7888 2.4097
H -2.5790 3.0936 0.3067
H -1.8724 -4.2223 -2.6534
C 4.0396 -3.5676 -0.1924
H -2.7467 5.1308 -0.7375
O 0.1321 -4.0988 -1.5953
C 4.1312 -1.4899 0.7461
H -2.8570 3.3004 3.3485
C 0.1205 -0.7458 -0.3318
C 0.8166 0.2245 0.4200
C -0.1172 -2.9368 -1.4225
N 4.8583 -0.5487 1.4472

**CO[C@H](C)OC#Cc1cc(C(=O)O/C=N\O)c2ccnc(N)c2c1, C16H15N3O5**

Rotational constants (GHz): 0.245, 0.133, 0.089

39
CO[C@H](C)OC#Cc1cc(C(=O)O/C=N\O)c2ccnc(N)c2c1
C 0.8219 0.8070 1.0147
C -3.6001 2.3126 -3.3687
H 5.0462 -1.1785 1.5608
C 1.6542 0.7585 1.8884
H -3.6657 0.1895 -3.4309
C -2.1561 -1.6123 -2.0524
C -3.2018 1.0574 -2.9989
C 4.4427 -0.2799 1.6648
O -0.6732 -4.6246 -0.0910
O 4.0319 -0.6165 3.9518
C -0.6955 -0.3268 -0.5499
C -1.9926 -3.9110 -1.7123
C 3.1448 -0.9788 5.0028
N -3.0566 3.4663 -2.9096
C -1.6215 2.1205 -1.4992
H 2.6043 -1.8927 4.7469
H -0.6146 4.5746 -1.2969
H -1.8790 5.3480 -2.0917
C -0.1707 0.8664 -0.0097
C -2.1010 3.3733 -2.0158
H 2.7398 -1.3228 2.5325
C -1.6651 -0.3137 -1.5313
N -1.5912 4.5619 -1.5321
N -1.5518 -4.9489 -1.1297
C -0.6410 2.0722 -0.4907
O -2.9037 -1.7920 -2.9740
O -1.6275 -2.6576 -1.3303
C -2.1728 0.9273 -2.0326
H -0.3291 -1.2701 -0.1760
H -0.4365 -5.4923 0.2430
C 3.4165 -0.4855 2.7403
H -2.6797 -4.0116 -2.5352
O 2.5504 0.7050 2.8253
H 3.7587 -1.1525 5.8796
H 5.0833 0.5552 1.9375
H -0.2570 2.9843 -0.0576
H 3.9502 -0.0695 0.7179
H 2.4337 -0.1791 5.2017
H -4.3950 2.4370 -4.0914

**C1C[C@H]2CCSC[C@@H]2CCN1, C9H17NS**

Rotational constants (GHz): 1.885, 0.642, 0.517

28
C1C[C@H]2CCSC[C@@H]2CCN1
H -1.7976 -1.8244 -0.9077
H -0.6776 0.6518 -2.0046
H -1.0693 3.0240 -1.2332
H 0.5972 -1.4578 -1.1702
H -1.5968 -1.7635 2.1426
S 0.0018 -3.1759 1.0555
C 1.0932 -1.7508 0.8708
H 1.0754 3.4232 -0.5118
C 1.8096 0.1990 -0.5534
H 2.6563 2.0273 0.1523
C 0.6938 -0.8285 -0.2798
H 1.8963 0.3712 -1.6266
C -1.7653 -1.2906 0.0459
H 2.0834 -2.1716 0.6948
N 0.8488 2.4637 -0.7324
H 2.7574 -0.2402 -0.2323
H -0.6511 0.2514 0.9880
H -0.9335 2.4579 0.4337
H -2.1470 0.9310 -1.0855
C -1.0577 0.8905 -1.0079
H 1.1317 -1.1926 1.8107
H -2.7373 -0.8083 0.1828
C -1.5593 -2.2804 1.1812
C -0.6840 -0.2094 -0.0084
C -0.5876 2.2801 -0.5976
H 1.2901 1.4896 1.1203
C 1.6663 1.5761 0.0895
H -2.3371 -3.0429 1.1833

**COC(=O)[C@H](N)C(=O)OCC=O, C6H9NO5**

Rotational constants (GHz): 1.230, 0.828, 0.589

21
COC(=O)[C@H](N)C(=O)OCC=O
C 1.5555 0.4664 0.1763
H -2.2729 1.7046 1.9099
C 0.4527 1.5321 0.2362
H 2.5271 0.6225 -1.5708
H -2.3069 -2.9218 -1.1695
H -0.7185 -3.2331 0.7911
O -1.9803 -0.9585 -0.8537
O 0.3169 -1.5301 0.4917
N 2.6988 0.8682 -0.6031
H -2.0739 2.1565 0.1947
C -0.4313 -2.6026 -0.0491
H 2.7840 1.8759 -0.5745
O 1.0565 -1.0930 -1.5858
C 0.9621 -0.7926 -0.4268
H -1.2658 3.1099 1.4567
O -0.4825 1.2142 1.1280
C -1.5969 2.1155 1.1698
H 0.1630 -3.1911 -0.7496
C -1.6765 -2.1174 -0.7521
H 1.8288 0.2397 1.2078
O 0.4601 2.5346 -0.4271

**C#C[C@H](C=C)OC/C=C/C(=O)OC, C10H12O3**

Rotational constants (GHz): 2.084, 0.269, 0.264

25
C#C[C@H](C=C)OC/C=C/C(=O)OC
H 2.8520 -0.4711 1.2778
C 1.8713 -0.2712 1.7122
H -0.5291 0.7130 1.5556
H -0.7034 -1.0395 1.5218
O -2.8429 0.1535 -2.6118
O -0.9711 0.0428 -3.8482
H 1.1186 -2.9850 4.1672
H -2.3545 1.0930 -4.9839
C -1.1936 -0.0672 -0.2982
H 1.7476 2.4024 3.9697
H -1.1302 0.1259 -5.8536
C 1.5783 -1.3354 2.6819
C 1.7051 1.3838 3.6127
C -0.7130 -0.0644 -1.5408
C -1.8039 0.1563 -5.0052
C -1.6417 0.0549 -2.6824
H 0.3425 -0.1460 -1.7471
C 1.3300 -2.2082 3.4746
H 1.5126 0.6011 4.3333
H -2.5105 -0.6685 -5.0444
O 0.9928 -0.3113 0.5933
C 1.8939 1.1054 2.3261
H -2.2649 0.0158 -0.1552
H 2.0851 1.8959 1.6101
C -0.3710 -0.1762 0.9343